Distorted molecules: computed positions (Å) and forces (eV/Å, ±0.009); atoms in the order of the SMILES, hydrogens last

Br[C@H]1[C@H]2C=C[C@@H]12:

Energy above the relaxed shape: 0.461 eV

Positions:
Br1 0.882 -1.478 1.871
C2 0.316 0.217 1.164
C3 0.614 0.685 -0.225
C4 0.425 -0.435 -1.225
C5 -0.761 -0.614 -0.815
C6 -0.835 0.387 0.223
H7 0.397 0.976 1.932
H8 1.054 1.653 -0.404
H9 1.127 -0.936 -1.874
H10 -1.535 -1.483 -1.049
H11 -1.613 1.106 0.422

Forces:
Br1 -0.005 -0.022 -0.003
C2 0.132 0.137 0.036
C3 0.754 0.614 0.403
C4 4.208 1.117 -1.094
C5 -6.946 -4.999 -0.928
C6 0.351 1.285 1.083
H7 -0.006 -0.013 -0.015
H8 -0.006 0.058 0.033
H9 -0.135 -0.044 0.063
H10 1.665 1.929 0.482
H11 -0.012 -0.060 -0.058

Bond to hydrogen, length, relaxed length, force on H away from its neighbour:
C2–H7 1.083 1.083 -0.020
C3–H8 1.078 1.078 0.044
C4–H9 1.079 1.079 -0.105
C5–H10 1.187 1.079 -2.593
C6–H11 1.078 1.078 -0.042

C[S@@](=O)CSSCC(N)=O:

Energy above the relaxed shape: 1.055 eV

Positions:
C1 -0.936 0.111 2.515
S2 -1.298 -1.193 1.314
O3 -1.552 -0.419 0.084
C4 0.444 -1.719 1.213
S5 1.636 -0.534 0.561
S6 1.998 -0.976 -1.372
C7 0.590 -0.220 -2.209
C8 0.608 1.390 -2.117
N9 -0.398 1.830 -1.241
O10 1.442 2.124 -2.651
H11 -0.572 -0.286 3.530
H12 -1.929 0.635 2.709
H13 -0.311 0.780 2.174
H14 0.421 -2.575 0.495
H15 0.735 -2.045 2.183
H16 -0.282 -0.564 -1.888
H17 0.828 -0.393 -3.252
H18 -0.989 1.205 -0.809
H19 -0.381 2.818 -1.103

Forces:
C1 -4.633 -3.127 4.084
S2 1.226 1.083 0.753
O3 -0.620 -0.092 -0.776
C4 -0.371 -1.175 -1.969
S5 0.143 0.526 0.648
S6 -0.495 -0.163 0.174
C7 4.295 3.917 -1.891
C8 -0.222 -0.370 1.420
N9 3.416 1.058 -3.081
O10 -1.450 -1.290 0.648
H11 -0.553 0.320 -1.561
H12 1.174 -0.737 -0.235
H13 3.421 3.189 -2.190
H14 0.156 0.459 0.673
H15 0.327 -0.347 0.802
H16 -3.647 -1.767 1.219
H17 -0.345 -0.403 -0.250
H18 -1.412 -1.376 1.219
H19 -0.410 0.294 0.314

Bond to hydrogen, length, relaxed length, force on H away from its neighbour:
C1–H11 1.149 1.089 -1.665
C1–H12 1.139 1.088 -1.402
C1–H13 0.977 1.088 5.137
C4–H14 1.117 1.089 -0.787
C4–H15 1.064 1.092 0.927
C7–H16 0.991 1.087 4.218
C7–H17 1.084 1.090 0.229
N9–H18 0.963 1.011 2.307
N9–H19 0.998 1.003 0.328

C=C[C@@H](N/C=C\C)C(C)C:

Energy above the relaxed shape: 0.326 eV

Positions:
C1 -0.054 0.738 2.394
C2 -0.450 1.466 1.370
C3 -0.182 1.073 -0.092
N4 0.592 -0.150 -0.268
C5 1.955 -0.121 -0.054
C6 2.655 -1.166 0.359
C7 2.113 -2.513 0.733
C8 -1.462 1.064 -0.911
C9 -1.224 1.061 -2.383
C10 -2.355 -0.184 -0.502
H11 0.596 -0.169 2.293
H12 -0.262 0.996 3.430
H13 -1.039 2.311 1.555
H14 0.430 1.846 -0.520
H15 0.125 -0.993 0.106
H16 2.423 0.819 -0.272
H17 3.738 -1.052 0.454
H18 1.188 -2.399 1.337
H19 1.853 -3.098 -0.165
H20 2.816 -3.110 1.307
H21 -2.054 1.958 -0.641
H22 -0.617 0.142 -2.642
H23 -0.647 1.930 -2.687
H24 -2.147 1.013 -2.909
H25 -2.559 -0.210 0.591
H26 -3.335 -0.077 -1.010
H27 -1.914 -1.085 -0.823

Forces:
C1 1.191 -1.400 1.064
C2 0.528 -1.464 -1.228
C3 0.234 0.144 0.640
N4 -1.305 -0.507 0.219
C5 -0.568 0.072 0.058
C6 1.688 -0.714 0.543
C7 -0.888 0.091 -0.255
C8 -1.543 -1.118 1.325
C9 1.632 -1.240 -0.213
C10 -0.823 2.298 0.286
H11 -0.738 0.915 -0.148
H12 -0.122 0.166 -0.260
H13 -0.757 1.252 0.020
H14 0.455 0.575 -0.193
H15 0.475 0.850 -0.318
H16 0.179 0.262 -0.090
H17 -0.398 0.104 -0.147
H18 0.378 -0.216 -0.256
H19 -0.014 0.124 0.306
H20 0.072 0.138 0.044
H21 0.325 -0.214 -0.007
H22 -0.621 0.982 0.118
H23 -0.034 0.111 -0.165
H24 -0.698 0.076 -0.567
H25 0.283 -0.010 -0.694
H26 0.502 -0.169 0.253
H27 0.566 -1.109 -0.331

Bond to hydrogen, length, relaxed length, force on H away from its neighbour:
C1–H11 1.120 1.081 -1.156
C1–H12 1.088 1.081 -0.185
C2–H13 1.047 1.086 1.441
C3–H14 1.075 1.095 0.749
N4–H15 1.034 1.009 -1.023
C5–H16 1.072 1.082 0.326
C6–H17 1.093 1.081 -0.396
C7–H18 1.111 1.094 -0.476
C7–H19 1.103 1.093 -0.312
C7–H20 1.086 1.087 -0.006
C8–H21 1.106 1.095 -0.349
C9–H22 1.131 1.090 -1.158
C9–H23 1.087 1.090 0.117
C9–H24 1.063 1.090 0.883
C10–H25 1.112 1.090 -0.734
C10–H26 1.109 1.089 -0.576
C10–H27 1.053 1.092 1.287

CC#CCC(=O)O[C@@H](C)CP(C)C:

Energy above the relaxed shape: 0.528 eV

Positions:
C1 -2.885 4.254 2.760
C2 -1.708 3.422 2.530
C3 -0.741 2.732 2.330
C4 0.430 1.900 2.091
C5 0.382 1.156 0.772
O6 -0.498 1.219 -0.045
O7 1.486 0.403 0.644
C8 1.579 -0.375 -0.577
C9 3.048 -0.671 -0.770
C10 0.726 -1.627 -0.444
P11 0.487 -2.499 -2.058
C12 -0.810 -1.416 -2.777
C13 -0.583 -3.862 -1.451
H14 -2.700 5.279 2.445
H15 -3.735 3.874 2.197
H16 -3.204 4.266 4.026
H17 1.342 2.499 2.094
H18 0.552 1.160 2.883
H19 1.200 0.252 -1.383
H20 3.618 0.251 -0.860
H21 3.187 -1.263 -1.672
H22 3.430 -1.237 0.080
H23 1.209 -2.317 0.252
H24 -0.254 -1.363 -0.044
H25 -1.227 -1.900 -3.661
H26 -1.610 -1.218 -2.062
H27 -0.380 -0.465 -3.087
H28 -1.412 -3.486 -0.849
H29 0.006 -4.556 -0.853
H30 -0.984 -4.410 -2.302

Forces:
C1 -0.710 -0.039 3.254
C2 -0.153 0.090 0.185
C3 0.011 -0.009 0.003
C4 0.009 0.013 -0.024
C5 -0.032 -0.010 -0.016
O6 0.008 0.011 0.012
O7 0.019 0.003 0.007
C8 0.012 -0.010 -0.009
C9 -0.020 -0.010 0.024
C10 0.015 -0.007 -0.004
P11 0.010 -0.001 0.005
C12 0.007 0.013 -0.006
C13 0.005 -0.016 -0.013
H14 -0.036 -0.003 0.206
H15 -0.054 -0.015 0.199
H16 0.947 -0.027 -3.832
H17 -0.003 -0.003 0.007
H18 -0.004 -0.002 0.000
H19 -0.004 0.003 -0.004
H20 0.003 0.016 -0.006
H21 0.004 -0.005 -0.005
H22 0.000 0.000 -0.005
H23 -0.005 0.001 -0.007
H24 -0.009 0.005 0.010
H25 0.006 0.007 0.002
H26 -0.016 -0.002 0.003
H27 -0.001 -0.011 -0.002
H28 -0.009 0.004 0.009
H29 0.002 0.005 0.002
H30 0.000 0.003 0.004

Bond to hydrogen, length, relaxed length, force on H away from its neighbour:
C1–H14 1.088 1.088 -0.069
C1–H15 1.088 1.088 -0.056
C1–H16 1.306 1.088 -3.947
C4–H17 1.091 1.091 -0.004
C4–H18 1.091 1.091 0.001
C8–H19 1.089 1.089 0.006
C9–H20 1.088 1.088 0.016
C9–H21 1.088 1.088 0.007
C9–H22 1.090 1.090 -0.004
C10–H23 1.093 1.093 -0.007
C10–H24 1.091 1.091 0.013
C12–H25 1.091 1.091 -0.007
C12–H26 1.091 1.091 0.013
C12–H27 1.089 1.089 -0.009
C13–H28 1.091 1.091 0.013
C13–H29 1.089 1.089 -0.001
C13–H30 1.089 1.089 -0.005

C[S@@](=O)c1cccc(OP(=O)(O)O)c1:

Energy above the relaxed shape: 0.635 eV

Positions:
C1 2.845 -1.658 -1.003
S2 2.865 -0.520 0.390
O3 4.005 0.398 0.165
C4 1.379 0.370 -0.076
C5 1.517 1.658 -0.566
C6 0.370 2.370 -0.911
C7 -0.886 1.802 -0.752
C8 -0.989 0.513 -0.243
O9 -2.271 -0.013 -0.140
P10 -2.745 -0.830 1.126
O11 -2.034 -2.064 1.432
O12 -2.711 0.269 2.253
O13 -4.274 -0.997 0.796
C14 0.132 -0.225 0.102
H15 1.944 -2.268 -0.960
H16 2.883 -1.073 -1.919
H17 3.730 -2.282 -0.906
H18 2.508 2.077 -0.667
H19 0.456 3.374 -1.299
H20 -1.788 2.339 -1.005
H21 -2.428 -0.186 3.275
H22 -4.482 -1.908 0.574
H23 0.024 -1.223 0.504

Forces:
C1 -0.002 -0.041 0.015
S2 -0.010 0.012 0.012
O3 0.003 -0.001 -0.005
C4 -0.025 -0.012 0.008
C5 0.006 0.018 -0.015
C6 0.016 -0.018 0.014
C7 -0.012 0.001 0.002
C8 0.001 -0.019 -0.005
O9 0.001 0.049 -0.023
P10 0.062 -0.143 0.290
O11 0.010 -0.063 -0.059
O12 1.258 -1.697 4.653
O13 -0.011 0.009 -0.022
C14 0.032 0.039 -0.012
H15 0.015 0.016 -0.001
H16 0.003 0.009 -0.018
H17 -0.014 0.007 -0.004
H18 -0.013 -0.006 0.003
H19 0.003 0.011 -0.004
H20 0.003 0.000 0.001
H21 -1.309 1.879 -4.832
H22 -0.008 -0.029 -0.008
H23 -0.010 -0.022 0.008

Bond to hydrogen, length, relaxed length, force on H away from its neighbour:
C1–H15 1.089 1.089 -0.021
C1–H16 1.088 1.088 0.020
C1–H17 1.087 1.087 -0.016
C5–H18 1.081 1.081 -0.015
C6–H19 1.080 1.080 0.012
C7–H20 1.080 1.080 -0.003
O12–H21 1.154 0.962 -5.341
O13–H22 0.960 0.960 0.031
C14–H23 1.081 1.081 0.024

CC(C)[C@@H]1CC[C@H](c2ccc(F)cc2)C1:

Energy above the relaxed shape: 0.986 eV

Positions:
C1 -1.248 3.512 1.563
C2 -0.700 2.708 0.389
C3 -1.272 3.240 -0.921
C4 -0.980 1.218 0.556
C5 -0.373 0.592 1.815
C6 -0.399 -0.922 1.559
C7 -0.479 -1.099 0.016
C8 0.555 -2.027 -0.564
C9 0.190 -3.081 -1.398
C10 1.143 -3.931 -1.956
C11 2.472 -3.707 -1.663
F12 3.404 -4.522 -2.192
C13 2.880 -2.672 -0.840
C14 1.914 -1.838 -0.297
C15 -0.395 0.333 -0.542
H16 -0.795 3.213 2.507
H17 -1.061 4.578 1.425
H18 -2.328 3.372 1.649
H19 0.389 2.833 0.366
H20 -2.352 3.082 -0.955
H21 -0.831 2.748 -1.786
H22 -1.035 4.632 -1.045
H23 -2.068 1.073 0.581
H24 -0.893 0.870 2.730
H25 0.660 0.942 1.907
H26 0.476 -1.422 1.972
H27 -1.272 -1.376 2.028
H28 -1.462 -1.502 -0.235
H29 -0.857 -3.246 -1.617
H30 0.864 -4.751 -2.601
H31 3.932 -2.533 -0.634
H32 2.225 -1.027 0.350
H33 0.655 0.608 -0.693
H34 -0.899 0.423 -1.503

Forces:
C1 -0.003 0.003 0.049
C2 0.104 0.416 -0.010
C3 0.662 3.431 -0.186
C4 -0.112 -0.018 -0.097
C5 0.022 0.026 0.023
C6 -0.016 -0.023 0.004
C7 0.023 0.011 0.002
C8 0.003 -0.011 -0.009
C9 -0.015 -0.006 -0.001
C10 -0.011 0.008 0.007
C11 0.019 -0.039 -0.030
F12 -0.021 0.022 0.013
C13 0.067 0.001 0.014
C14 -0.027 0.040 0.026
C15 0.046 -0.008 0.014
H16 -0.005 -0.017 -0.001
H17 -0.002 -0.037 -0.019
H18 0.011 0.005 -0.008
H19 -0.018 -0.007 -0.004
H20 0.015 0.303 -0.022
H21 0.073 0.284 -0.052
H22 -0.765 -4.364 0.350
H23 0.004 -0.011 0.005
H24 0.000 -0.005 -0.008
H25 0.001 0.002 0.004
H26 -0.014 0.019 -0.001
H27 0.015 0.011 -0.008
H28 -0.010 -0.006 -0.006
H29 0.012 0.003 0.003
H30 0.001 0.000 -0.001
H31 -0.034 -0.006 -0.012
H32 0.000 -0.014 -0.012
H33 -0.015 -0.007 -0.003
H34 -0.011 -0.003 -0.021

Bond to hydrogen, length, relaxed length, force on H away from its neighbour:
C1–H16 1.089 1.089 0.002
C1–H17 1.091 1.091 -0.034
C1–H18 1.092 1.092 -0.012
C2–H19 1.096 1.096 -0.019
C3–H20 1.092 1.092 -0.058
C3–H21 1.088 1.088 -0.057
C3–H22 1.417 1.091 -4.444
C4–H23 1.098 1.098 -0.002
C5–H24 1.089 1.089 -0.008
C5–H25 1.095 1.095 0.002
C6–H26 1.089 1.089 -0.020
C6–H27 1.090 1.090 -0.020
C7–H28 1.092 1.092 0.013
C9–H29 1.082 1.082 -0.013
C10–H30 1.080 1.080 0.000
C13–H31 1.081 1.081 -0.036
C14–H32 1.083 1.083 -0.018
C15–H33 1.096 1.096 -0.016
C15–H34 1.089 1.089 0.023

C#CCc1cccc(/C=C/C(=O)OC)c1:

Energy above the relaxed shape: 7.691 eV

Positions:
C1 -3.424 5.058 0.374
C2 -2.776 3.840 -0.367
C3 -2.317 2.986 -0.882
C4 -1.365 2.163 -0.039
C5 -0.906 2.590 1.200
C6 -0.011 1.802 1.923
C7 0.432 0.591 1.420
C8 -0.022 0.143 0.172
C9 0.405 -1.126 -0.418
C10 1.347 -1.949 0.057
C11 1.658 -3.198 -0.664
O12 1.124 -3.584 -1.674
O13 2.640 -3.875 -0.040
C14 3.002 -5.104 -0.676
C15 -0.921 0.939 -0.538
H16 -3.872 5.885 0.865
H17 -3.109 2.337 -1.261
H18 -1.783 3.358 -1.760
H19 -1.252 3.531 1.602
H20 0.338 2.142 2.889
H21 1.118 -0.011 1.997
H22 -0.087 -1.423 -1.338
H23 1.912 -1.749 0.955
H24 3.350 -4.918 -1.688
H25 2.147 -5.775 -0.715
H26 3.794 -5.525 -0.067
H27 -1.278 0.594 -1.501

Forces:
C1 5.543 -10.275 -6.151
C2 -19.327 35.880 21.462
C3 12.546 -23.363 -14.129
C4 0.984 -1.162 0.186
C5 -0.122 0.076 -0.109
C6 0.016 -0.035 -0.037
C7 -0.047 0.041 -0.029
C8 0.026 -0.061 0.011
C9 -0.022 0.038 -0.004
C10 0.003 -0.005 0.016
C11 0.033 -0.017 0.014
O12 -0.011 -0.002 -0.019
O13 -0.031 0.034 0.002
C14 -0.014 -0.021 0.013
C15 0.019 -0.007 -0.001
H16 -0.114 0.176 0.084
H17 0.006 -0.877 -0.533
H18 0.533 -0.473 -0.745
H19 -0.050 0.062 -0.002
H20 -0.008 0.005 -0.003
H21 0.015 -0.012 0.013
H22 0.002 -0.005 -0.002
H23 0.002 -0.001 0.001
H24 0.010 0.004 -0.017
H25 0.008 0.004 0.001
H26 0.003 -0.005 -0.003
H27 -0.006 0.003 -0.018

Bond to hydrogen, length, relaxed length, force on H away from its neighbour:
C1–H16 1.061 1.061 0.224
C3–H17 1.092 1.092 0.702
C3–H18 1.093 1.093 0.698
C5–H19 1.080 1.080 0.069
C6–H20 1.082 1.082 -0.004
C7–H21 1.080 1.080 0.023
C9–H22 1.085 1.085 0.002
C10–H23 1.080 1.080 0.002
C14–H24 1.086 1.086 0.020
C14–H25 1.088 1.088 -0.009
C14–H26 1.084 1.084 0.002
C15–H27 1.083 1.083 0.017

C/C=C(\C)[SiH3]:

Energy above the relaxed shape: 0.606 eV

Positions:
C1 -0.887 -0.429 -1.969
C2 0.225 -0.069 -1.019
C3 0.145 0.053 0.287
C4 -1.132 -0.177 1.160
Si5 1.696 0.538 1.238
H6 -1.759 -0.597 -1.545
H7 -0.953 0.468 -2.625
H8 -0.589 -1.239 -2.560
H9 1.200 0.164 -1.485
H10 -1.351 0.850 1.681
H11 -1.943 -0.429 0.479
H12 -0.917 -1.026 1.846
H13 1.436 1.750 1.934
H14 2.858 0.753 0.308
H15 1.978 -0.547 2.247

Forces:
C1 4.209 2.953 -1.537
C2 0.164 -0.186 -1.329
C3 -0.073 0.146 2.475
C4 1.181 1.450 -0.496
Si5 -0.047 -1.277 -0.673
H6 -3.996 -0.790 2.048
H7 -0.317 -0.686 0.071
H8 0.319 -1.225 -0.979
H9 -0.587 -0.254 0.085
H10 0.211 -2.214 -0.573
H11 -0.237 -0.009 0.398
H12 -0.442 0.876 -0.139
H13 -0.106 0.979 0.668
H14 -0.347 -0.168 0.294
H15 0.067 0.404 -0.310

Bond to hydrogen, length, relaxed length, force on H away from its neighbour:
C1–H6 0.984 1.086 4.558
C1–H7 1.113 1.092 -0.576
C1–H8 1.046 1.091 1.593
C2–H9 1.105 1.087 -0.607
C4–H10 1.172 1.091 -2.234
C4–H11 1.089 1.087 -0.070
C4–H12 1.112 1.091 -0.840
Si5–H13 1.422 1.480 1.181
Si5–H14 1.504 1.476 -0.474
Si5–H15 1.508 1.479 -0.485